## Reaction enthalpies from bond strengths (computed, isolated molecules, 298.15 K, bond dissociation enthalpies in kJ/mol, from a machine-learned potential, ±2 kJ/mol)

NCC1CCC(CO)C1 + O → NO + CC1CCC(CO)C1: ΔH 163 kJ/mol
  broken: N-C in NCC1CCC(CO)C1 358, O-H in O 496
  formed: N-O in NO 266, C-H in CC1CCC(CO)C1 425